## Bond dissociation enthalpy by substituent, computed (isolated molecules, 298.15 K, ±0.5 kcal/mol)

substituent: molecule | product | bond dissociation enthalpy (kcal/mol)
- ethyl: CCCC(Br)(OC)OC | [CH2]OC(Br)(CCC)OC + [H] | 98.1
- H: COC(C)(Br)OC | [CH2]OC(C)(Br)OC + [H] | 98.2
- propargyl: C#CCCC(Br)(OC)OC | C#CCCC(Br)(O[CH2])OC + [H] | 98.4
- ethynyl: C#CCC(Br)(OC)OC | C#CCC(Br)(O[CH2])OC + [H] | 99.1
- aminomethyl: COC(Br)(CCN)OC | [CH2]OC(Br)(CCN)OC + [H] | 99.2

- trifluoromethyl: O=CN(CO)CC(F)(F)F | [CH]=O + OC[N]CC(F)(F)F | 94.5
- difluoromethyl: O=CN(CO)CC(F)F | [CH]=O + OC[N]CC(F)F | 95.1
- bromo: O=CN(CO)CBr | [CH]=O + OC[N]CBr | 95.1
- cyclobutyl: O=CN(CO)CC1CCC1 | [CH]=O + OC[N]CC1CCC1 | 95.7
- fluoro: O=CN(CO)CF | [CH]=O + OC[N]CF | 96.0

- H: C=CCCOC | C=CC[CH]OC + [H] | 95.2
- dimethylamino: C=CCCOCN(C)C | C=CC[CH]OCN(C)C + [H] | 95.2
- isopropyl: C=CCCOCC(C)C | C=CC[CH]OCC(C)C + [H] | 95.2
- 2-thienyl: C=CCCOCc1cccs1 | C=CC[CH]OCc1cccs1 + [H] | 95.5
- methylthio: C=CCCOCSC | C=CC[CH]OCSC + [H] | 95.8